## Bond dissociation enthalpy by substituent (calculated, gas phase, 298.15 K, ±1.9 kJ/mol)

substituent: molecule | product | bond dissociation enthalpy (kJ/mol)
H: CN(C)C(=O)CCCl | [CH3] + C[N]C(=O)CCCl | 373
cyclobutyl: CN(CC1CCC1)C(=O)CCCl | [CH3] + O=C(CCCl)[N]CC1CCC1 | 371
ethynyl: C#CCN(C)C(=O)CCCl | C#CC[N]C(=O)CCCl + [CH3] | 381
4-methylphenyl: Cc1ccc(CN(C)C(=O)CCCl)cc1 | Cc1ccc(C[N]C(=O)CCCl)cc1 + [CH3] | 376
methoxycarbonyl: COC(=O)CN(C)C(=O)CCCl | COC(=O)C[N]C(=O)CCCl + [CH3] | 377
hydroxy: CN(CO)C(=O)CCCl | [CH3] + O=C(CCCl)[N]CO | 379

nitro: NC(C(=O)OC[N+](=O)[O-])[N+](=O)[O-] | N[C](C(=O)OC[N+](=O)[O-])[N+](=O)[O-] + [H] | 339
phenyl: NC(C(=O)OCc1ccccc1)[N+](=O)[O-] | N[C](C(=O)OCc1ccccc1)[N+](=O)[O-] + [H] | 341
methoxy: COCOC(=O)C(N)[N+](=O)[O-] | COCOC(=O)[C](N)[N+](=O)[O-] + [H] | 342
isopropyl: CC(C)COC(=O)C(N)[N+](=O)[O-] | CC(C)COC(=O)[C](N)[N+](=O)[O-] + [H] | 342
hydroxymethyl: NC(C(=O)OCCO)[N+](=O)[O-] | N[C](C(=O)OCCO)[N+](=O)[O-] + [H] | 341
formyl: NC(C(=O)OCC=O)[N+](=O)[O-] | N[C](C(=O)OCC=O)[N+](=O)[O-] + [H] | 340
fluoro: NC(C(=O)OCF)[N+](=O)[O-] | N[C](C(=O)OCF)[N+](=O)[O-] + [H] | 338
cyano: N#CCOC(=O)C(N)[N+](=O)[O-] | N#CCOC(=O)[C](N)[N+](=O)[O-] + [H] | 340

bromo: CSN1CCC(Br)C1 | CSN1[CH]CC(Br)C1 + [H] | 385
formyl: CSN1CCC(C=O)C1 | CSN1[CH]CC(C=O)C1 + [H] | 380
isopropyl: CSN1CCC(C(C)C)C1 | CSN1[CH]CC(C(C)C)C1 + [H] | 379
fluoro: CSN1CCC(F)C1 | CSN1[CH]CC(F)C1 + [H] | 384
phenyl: CSN1CCC(c2ccccc2)C1 | CSN1[CH]CC(c2ccccc2)C1 + [H] | 379
chloro: CSN1CCC(Cl)C1 | CSN1[CH]CC(Cl)C1 + [H] | 385
tert-butyl: CSN1CCC(C(C)(C)C)C1 | CSN1[CH]CC(C(C)(C)C)C1 + [H] | 380
methoxycarbonyl: COC(=O)C1CCN(SC)C1 | COC(=O)C1C[CH]N(SC)C1 + [H] | 383